# Acidities, calculated (isolated molecules, 298.15 K, from a machine-learned potential, ±2 kJ/mol)

## CC=CCN[N+](=O)[O-]

| ion formed | atom | deprotonation enthalpy (kJ/mol) |
| --- | --- | --- |
| CC=CC[N-][N+](=O)[O-] | N | 1425 |

## NCC(N)C(=O)OCCl

| ion formed | atom | deprotonation enthalpy (kJ/mol) |
| --- | --- | --- |
| NC[C-](N)C(=O)OCCl | C | 1491 |
| [NH-]C(CN)C(=O)OCCl | N | 1580 |
| [NH-]CC(N)C(=O)OCCl | N | 1598 |

## O=C1CC(S)C(=O)N1

| ion formed | atom | deprotonation enthalpy (kJ/mol) |
| --- | --- | --- |
| O=C1CC(S)C(=O)[N-]1 | N | 1404 |
| O=C1CC([S-])C(=O)N1 | S | 1409 |
| O=C1C[C-](S)C(=O)N1 | C | 1456 |
| O=C1[CH-]C(S)C(=O)N1 | C | 1468 |

## CS(=O)(=O)c1cncc(Cl)c1

| ion formed | atom | deprotonation enthalpy (kJ/mol) |
| --- | --- | --- |
| [CH2-]S(=O)(=O)c1cncc(Cl)c1 | C | 1481 |